# Acidities of COCCCN[N+](=O)[O-], computed (gas phase, 298.15 K, machine-learned potential, ±0.02 eV)

| ion formed | atom | deprotonation enthalpy (eV) |
| --- | --- | --- |
| COCCC[N-][N+](=O)[O-] | N | 14.837 |